**Enthalpies of isomers, calculated (isolated molecules, 298.15 K)**

C7H18P2 (±1.7 kJ/mol)

isomer: ΔH relative to the lowest isomer listed (kJ/mol)
CP(C)[P@@H]CC(C)(C)C: 0
CP(C)CCCP(C)C: 6

C6H9N3O (±0.8 kJ/mol)

CN(C)/C=C/c1ncno1: 0
CN(C)/C=C\c1ncno1: 23